Tautomers (computed, gas phase, 298.15 K, machine-learned potential, ±0.04 eV):

| tautomer A | tautomer B | ΔH (A to B) (eV) | ΔG (A to B) (eV) |
| --- | --- | --- | --- |
| COC1c2ccc(C#N)cc2CC(C(=O)c2nn[nH]n2)C1Br | COC1c2ccc(C#N)cc2CC(=C(O)c2nn[nH]n2)C1Br | 0.195 | 0.194 |
| COC1c2ccc(C#N)cc2CC(C(=O)c2nn[nH]n2)C1Br | COC1c2ccc(C#N)cc2CC(=C(O)c2nnn[nH]2)C1Br | 0.198 | 0.202 |
| COCC(=O)C1CSCCCSC1 | COC=C(O)C1CSCCCSC1 | 0.386 | 0.379 |
| COCC(=O)C1CSCCCSC1 | COCC(O)=C1CSCCCSC1 | 0.177 | 0.200 |
| COCC(=O)N(C(=O)CF)c1c(F)nc(F)nc1C(F)(F)F | COC=C(O)N(C(O)=CF)c1c(F)nc(F)nc1C(F)(F)F | 1.645 | 1.604 |
| COCC(=O)N(C(=O)CF)c1c(F)nc(F)nc1C(F)(F)F | COCC(=O)N(C(O)=CF)c1c(F)nc(F)nc1C(F)(F)F | 0.774 | 0.792 |
| COCC(=O)N(C(=O)CF)c1c(F)nc(F)nc1C(F)(F)F | COC=C(O)N(C(=O)CF)c1c(F)nc(F)nc1C(F)(F)F | 0.722 | 0.694 |
| COCC(=O)NC1CCC([Si](C)(C)C)C1 | COCC(O)=NC1CCC([Si](C)(C)C)C1 | 0.673 | 0.655 |
| COCC(=O)NC1CCC([Si](C)(C)C)C1 | COC=C(O)NC1CCC([Si](C)(C)C)C1 | 1.113 | 1.108 |
| COCC(=O)Nc1nnco1 | COCC(=O)N=c1[nH]nco1 | 0.075 | 0.123 |
| COCC(=O)Nc1nnco1 | COCC(O)=Nc1nnco1 | 0.133 | 0.187 |
| COCC(=O)c1c[nH]c(Oc2cnccc2CO)n1 | COC=C(O)c1c[nH]c(Oc2cnccc2CO)n1 | 0.432 | 0.366 |
| COCC(=O)c1c[nH]c(Oc2cnccc2CO)n1 | COC=C(O)c1cnc(Oc2cnccc2CO)[nH]1 | 0.352 | 0.324 |
| COCC(=O)c1c[nH]c(Oc2cnccc2CO)n1 | COC=C(O)C1C=NC(Oc2cnccc2CO)=N1 | 1.035 | 1.019 |
| COCC(=O)c1c[nH]c(Oc2cnccc2CO)n1 | COCC(O)=C1C=NC(Oc2cnccc2CO)=N1 | 0.556 | 0.505 |
| COCC(=O)c1cc(C(C)(C)C)cc2c(B(O)O)cnnc12 | COC=C(O)c1cc(C(C)(C)C)cc2c(B(O)O)cnnc12 | 0.153 | 0.139 |
| COCC(=O)c1nc2c(COC=O)cc(N[Si](C)(C)C)cc2s1 | COCC(O)=c1nc2c(s1)=CC(=N[Si](C)(C)C)C=C2COC=O | 1.503 | 1.501 |
| COCC(=O)c1nc2c(COC=O)cc(N[Si](C)(C)C)cc2s1 | COC=C(O)c1nc2c(COC=O)cc(N[Si](C)(C)C)cc2s1 | 0.227 | 0.228 |
| COCC(=O)c1nc2c(COC=O)cc(N[Si](C)(C)C)cc2s1 | COC=C(O)c1nc2c(s1)=CC(=N[Si](C)(C)C)CC=2COC=O | 1.700 | 1.681 |
| COCC(=O)c1nc2c(COC=O)cc(N[Si](C)(C)C)cc2s1 | COCC(=O)c1nc2c(s1)=CC(=N[Si](C)(C)C)CC=2COC=O | 1.575 | 1.568 |
| COCC(C)(CNO)c1cc(S)cc(S(C)(=O)=O)c1 | COCC(C)(CNO)C1=CC(S(C)(=O)=O)=CC(=S)C1 | 1.018 | 1.054 |
| COCC(C1CC1)n1cnnc1CC(=O)c1cnno1 | COCC(C1CC1)n1cnnc1C=C(O)c1cnno1 | -0.150 | -0.136 |
| COCC(C1CC1)n1cnnc1CC(=O)c1cnno1 | COCC(C1CC1)N1C=NNC1=CC(=O)c1cnno1 | -0.140 | -0.137 |